# Reaction enthalpies from bond strengths, calculated (gas phase, 298.15 K, bond dissociation enthalpies in kJ/mol, from a machine-learned potential, ±3 kJ/mol)

CC(=O)Nc1ccsn1 + OO → CC(=O)O + ONc1ccsn1: ΔH -103.2 kJ/mol
  broken: C-N in CC(=O)Nc1ccsn1 358.4, O-O in OO 209.5
  formed: C-O in CC(=O)O 457.5, N-O in ONc1ccsn1 213.6

CC(=O)Nc1cn(C(=O)c2cc(F)ccc2Sc2nnno2)nn1 + Cl → CCl + O=CNc1cn(C(=O)c2cc(F)ccc2Sc2nnno2)nn1: ΔH 60.4 kJ/mol
  broken: C-C in CC(=O)Nc1cn(C(=O)c2cc(F)ccc2Sc2nnno2)nn1 380.9, Cl-H in Cl 431.1
  formed: C-Cl in CCl 349.7, C-H in O=CNc1cn(C(=O)c2cc(F)ccc2Sc2nnno2)nn1 401.9